Vibrations, calculated (gas phase, harmonic)

O=C1N[C@H](C(=O)O)[C@@H]1S, C4H5NO3S:

Vibrational wavenumbers, cm⁻¹: 58, 67, 128, 167, 249, 261, 342, 374, 450, 492, 593, 626, 647, 731, 752, 794, 868, 953, 1012, 1016, 1079, 1141, 1178, 1183, 1254, 1281, 1327, 1369, 1442, 1822, 1877, 2695, 3106, 3124, 3621, 3770
Zero-point energy: 59.8 kcal/mol
Entropy at 298.15 K (vibrations below 60 cm^-1 counted as 60): 394.4 J/(mol K)
Rotational constants (GHz): 1.966, 1.243, 0.929

CSC[P@](C)[C@H]1[C@H](/C=N/O)[C@H](C(F)F)C[C@@H]1C, C11H20F2NOPS:

Vibrational wavenumbers, cm⁻¹: 29, 34, 36, 58, 72, 79, 98, 116, 132, 147, 156, 172, 184, 187, 212, 221, 234, 244, 276, 312, 317, 332, 362, 394, 405, 413, 457, 545, 555, 602, 638, 664, 712, 714, 739, 768, 796, 822, 880, 887, 912, 914, 926, 950, 967, 977, 978, 986, 1004, 1068, 1077, 1085, 1098, 1120, 1130, 1145, 1153, 1193, 1197, 1203, 1224, 1269, 1274, 1285, 1297, 1306, 1328, 1356, 1356, 1361, 1383, 1386, 1398, 1414, 1440, 1443, 1457, 1468, 1474, 1475, 1489, 1496, 1501, 1508, 1696, 2993, 3026, 3029, 3032, 3033, 3036, 3045, 3056, 3078, 3082, 3087, 3106, 3109, 3111, 3112, 3122, 3123, 3124, 3142, 3842
Zero-point energy: 190.8 kcal/mol
Entropy at 298.15 K (vibrations below 60 cm^-1 counted as 60): 620.8 J/(mol K)
Rotational constants (GHz): 0.576, 0.210, 0.199

CSC[P@](C)[C@H]1[C@H](/C=N/O)[C@@H](C(F)F)C[C@H]1C, C11H20F2NOPS:

Vibrational wavenumbers, cm⁻¹: 32, 45, 49, 52, 70, 89, 95, 106, 119, 160, 176, 182, 189, 190, 228, 237, 248, 268, 279, 292, 311, 329, 361, 386, 412, 430, 469, 524, 540, 654, 679, 684, 694, 712, 731, 767, 787, 804, 820, 884, 903, 920, 935, 954, 966, 972, 980, 991, 1012, 1041, 1066, 1090, 1111, 1124, 1132, 1142, 1156, 1181, 1190, 1214, 1235, 1250, 1273, 1282, 1304, 1322, 1334, 1340, 1354, 1357, 1371, 1381, 1411, 1419, 1427, 1432, 1451, 1473, 1475, 1484, 1494, 1500, 1506, 1514, 1700, 2982, 3032, 3033, 3035, 3041, 3048, 3060, 3072, 3081, 3094, 3096, 3102, 3108, 3115, 3118, 3122, 3129, 3135, 3147, 3841
Zero-point energy: 191.1 kcal/mol
Entropy at 298.15 K (vibrations below 60 cm^-1 counted as 60): 617.6 J/(mol K)
Rotational constants (GHz): 0.600, 0.216, 0.180

CSC[P@](C)[C@H]1[C@@H](/C=N/O)[C@H](C(F)F)C[C@@H]1C, C11H20F2NOPS:

Vibrational wavenumbers, cm⁻¹: 22, 31, 42, 53, 67, 81, 86, 107, 142, 151, 172, 185, 191, 197, 218, 229, 239, 246, 269, 280, 326, 332, 355, 374, 399, 412, 482, 519, 550, 619, 658, 685, 710, 732, 739, 763, 784, 806, 881, 905, 909, 923, 930, 944, 962, 965, 978, 986, 1000, 1016, 1059, 1084, 1111, 1127, 1137, 1154, 1155, 1178, 1191, 1204, 1252, 1270, 1284, 1286, 1291, 1305, 1329, 1341, 1353, 1356, 1381, 1396, 1412, 1415, 1421, 1442, 1448, 1471, 1475, 1481, 1490, 1497, 1502, 1514, 1696, 3003, 3028, 3030, 3033, 3034, 3039, 3052, 3061, 3080, 3092, 3096, 3107, 3113, 3117, 3119, 3119, 3125, 3134, 3143, 3841
Zero-point energy: 190.9 kcal/mol
Entropy at 298.15 K (vibrations below 60 cm^-1 counted as 60): 620.5 J/(mol K)
Rotational constants (GHz): 0.438, 0.261, 0.200

C[S@](=O)C[C@@H](N)N=O, C3H8N2O2S:

Vibrational wavenumbers, cm⁻¹: 58, 65, 93, 155, 219, 232, 261, 323, 334, 360, 401, 474, 693, 708, 741, 788, 862, 868, 947, 976, 986, 1096, 1124, 1201, 1208, 1285, 1320, 1334, 1429, 1444, 1456, 1476, 1606, 1674, 3041, 3044, 3065, 3118, 3147, 3158, 3515, 3604
Zero-point energy: 77.0 kcal/mol
Entropy at 298.15 K (vibrations below 60 cm^-1 counted as 60): 408.4 J/(mol K)
Rotational constants (GHz): 3.906, 0.886, 0.835

C=Cc1ccc([SiH3])o1, C6H8OSi:

Vibrational wavenumbers, cm⁻¹: 94, 122, 125, 132, 244, 271, 433, 486, 572, 593, 648, 689, 707, 746, 810, 874, 929, 929, 951, 957, 975, 976, 1008, 1026, 1051, 1168, 1213, 1282, 1317, 1377, 1438, 1528, 1594, 1690, 2261, 2261, 2270, 3163, 3185, 3252, 3259, 3265
Zero-point energy: 74.2 kcal/mol
Entropy at 298.15 K (vibrations below 60 cm^-1 counted as 60): 378.8 J/(mol K)
Rotational constants (GHz): 3.744, 1.063, 0.836